A distorted molecule, calculated positions (Å), displacements from the relaxed shape (Å), forces (eV/Å, ±0.009) and work on the way back, half of force times distance (eV). Atoms in the order of the SMILES, hydrogens last

O=P(O)(O)Oc1ncccc1C1CC1:

atom x y z dx dy dz Fx Fy Fz work
O1 3.293 -2.242 0.810 0.001 -0.013 -0.090 1.732 -0.248 -0.153 -0.009
P2 1.986 -1.947 1.283 0.057 -0.004 -0.007 -4.172 0.542 0.556 0.122
O3 1.624 -1.794 2.821 -0.016 -0.074 0.021 0.284 0.894 -0.818 0.044
O4 0.867 -3.078 0.920 0.004 -0.044 0.066 1.164 0.744 -0.366 0.026
O5 1.418 -0.554 0.526 0.021 0.048 -0.034 0.061 -1.773 1.865 0.074
C6 0.193 0.008 0.863 -0.013 0.000 0.050 1.879 0.683 -4.497 0.125
N7 -0.433 -0.182 1.918 -0.054 0.017 -0.059 3.190 -3.534 4.545 0.250
C8 -1.467 0.440 2.300 0.071 0.006 0.076 -4.168 2.436 -2.044 0.218
C9 -2.075 1.244 1.321 0.042 -0.051 0.004 -2.423 1.189 2.265 0.077
C10 -1.456 1.450 0.123 0.020 -0.053 0.028 -1.678 2.113 -2.344 0.106
C11 -0.302 0.817 -0.160 -0.011 -0.032 0.035 1.810 -0.486 -1.250 0.024
C12 0.448 0.896 -1.454 -0.003 -0.090 0.017 0.510 3.816 2.210 0.154
C13 -0.252 1.453 -2.730 -0.005 0.043 -0.001 -1.562 -0.646 1.947 0.011
C14 0.219 0.089 -2.541 0.009 0.103 0.032 -2.022 -7.295 -3.472 0.440
H15 0.814 -1.210 2.917 0.019 0.005 0.034 0.583 -0.533 -0.329 0.001
H16 1.225 -3.611 0.197 0.014 -0.039 0.060 -0.238 0.072 0.092 0.000
H17 -2.002 0.262 3.201 -0.012 0.028 0.017 0.222 -0.377 0.797 0.000
H18 -3.065 1.762 1.534 -0.022 -0.033 -0.022 1.489 -0.716 -0.193 0.002
H19 -1.908 2.160 -0.669 -0.010 -0.021 -0.036 0.678 -1.306 1.501 0.017
H20 1.452 1.263 -1.418 -0.028 -0.036 -0.061 0.460 0.110 0.657 0.028
H21 -1.333 1.590 -2.578 -0.024 -0.004 0.109 0.765 0.229 -0.637 0.044
H22 0.314 2.025 -3.388 0.018 -0.023 0.022 0.494 1.259 -0.760 0.018
H23 1.042 -0.353 -3.179 -0.023 -0.006 -0.039 -0.892 0.818 0.949 0.011
H24 -0.616 -0.763 -2.379 -0.066 -0.004 0.018 1.835 2.008 -0.522 0.069

Sum of the work: 1.853 eV. Energy above the relaxed shape: 1.851 eV